**Conformers, calculated (isolated molecules, atoms numbered as in the SMILES, hydrogens last, machine-learned potential, ±0.4 kJ/mol)**

**O=[N+]([O-])[C@@H]1CCCC[C@H]1Cl**

conformer: shape | energy above the lowest (kJ/mol)
- 1: O1-N2-C4-C5 -106°; N2 on C4 equatorial; Cl10 on C9 equatorial | 0.0
- 2: O1-N2-C4-C5 130°; N2 on C4 axial; Cl10 on C9 axial | 4.8
- 3: O1-N2-C4-C5 -98° | 25.1

**O=[N+]([O-])[C@@H]1CCCC[C@@H]1S**

- 1: O1-N2-C4-C5 -6°; C8-C9-S10-H21 162°; N2 on C4 equatorial; S10 on C9 axial | 0.0
- 2: O1-N2-C4-C5 96°; C8-C9-S10-H21 -59°; N2 on C4 axial; S10 on C9 equatorial | 1.5
- 3: O1-N2-C4-C5 3°; C8-C9-S10-H21 -57°; N2 on C4 equatorial; S10 on C9 axial | 3.8
- 4: O1-N2-C4-C5 61°; C8-C9-S10-H21 47°; N2 on C4 axial; S10 on C9 equatorial | 12.6
- 5: O1-N2-C4-C5 70°; C8-C9-S10-H21 -59° | 23.5

**O=[N+]([O-])[C@@H]1CCCC[C@@H]1c1ccccc1**

- 1: O1-N2-C4-C5 69°; C8-C9-C10-C11 143°; N2 on C4 axial; C10 on C9 equatorial | 0.0
- 2: O1-N2-C4-C5 -166°; C8-C9-C10-C11 135°; N2 on C4 equatorial; C10 on C9 axial | 7.5
- 3: O1-N2-C4-C5 55°; C8-C9-C10-C11 -51° | 21.8
- 4: O1-N2-C4-C5 -162°; C8-C9-C10-C11 131° | 23.4
- 5: O1-N2-C4-C5 13°; C8-C9-C10-C11 -42° | 26.3